Geometry (calculated, gas phase, Å, at the energy minimum)

**COC(=O)[C@H](N[C@H]1CC[C@H](N)C1)[C@@H]1CCCN1, C12H23N3O2**

Rotational constants (GHz): 0.623, 0.285, 0.225

40
COC(=O)[C@H](N[C@H]1CC[C@H](N)C1)[C@@H]1CCCN1
H 1.16 -0.15 -2.84
H -0.58 0.86 1.89
H -2.99 -0.50 1.33
C -2.65 0.54 1.33
N -0.68 -0.59 0.35
H -0.88 -1.36 0.98
H 1.01 0.29 -0.50
H -5.14 2.43 0.12
C -1.05 1.84 -0.01
H 3.12 -1.04 -0.72
H 2.64 -2.79 -3.12
C 0.75 -0.60 0.09
H 3.09 -2.79 -0.81
H -0.21 2.49 0.20
H -2.63 3.16 -0.78
H 4.05 1.15 2.40
C -1.15 0.65 0.98
C 1.54 -0.58 1.38
C 2.55 -1.80 -2.68
C 3.34 0.35 2.55
N 0.36 -1.94 -1.97
H 0.81 -1.47 -3.97
H -0.93 1.43 -1.01
H 2.72 0.53 3.42
H 3.85 -0.61 2.67
C 1.11 -1.86 -0.71
C -3.38 1.41 0.31
H -5.28 1.07 0.99
C -2.40 2.55 0.10
H -2.43 3.20 0.98
H 0.85 -2.72 -0.08
C 1.16 -1.24 -2.97
O 1.32 -1.30 2.32
H -2.84 0.96 2.32
O 2.53 0.33 1.36
H -0.56 -1.54 -1.84
N -4.67 1.86 0.81
H 3.35 -1.17 -3.08
C 2.59 -1.89 -1.15
H -3.46 0.85 -0.63

**COC(=O)[C@H](N[C@H]1CC[C@@H](N)C1)[C@@H]1CCCN1, C12H23N3O2**

Rotational constants (GHz): 0.620, 0.274, 0.211

40
COC(=O)[C@H](N[C@H]1CC[C@@H](N)C1)[C@@H]1CCCN1
N -0.38 0.29 -5.12
N 0.84 -2.09 1.09
H -0.72 -0.90 3.69
H 0.32 1.95 -4.13
C -0.17 1.01 -1.46
N -0.50 -0.11 -0.56
H -1.76 3.52 2.33
H -1.50 -0.25 -0.58
H 0.31 0.35 -5.85
H -0.06 -3.82 1.95
H -0.55 -0.70 -4.96
C -1.06 1.15 1.47
H 1.91 0.44 -1.10
H -2.04 2.32 3.60
H 1.72 -3.82 1.92
C 1.32 0.97 -1.84
H 1.19 -0.78 -3.11
H -0.42 1.96 -0.98
H 2.26 0.47 -3.77
O -2.24 1.22 1.24
H 0.87 -0.28 3.26
H -1.41 -0.14 -2.80
H 1.70 1.99 -1.93
C -1.28 2.86 3.04
C -0.13 0.14 0.82
O -0.43 1.93 2.35
C -0.94 0.85 -2.78
C 0.16 -1.09 3.08
C -0.18 -1.18 1.59
H 0.63 -2.38 0.14
H -1.19 -1.59 1.48
H 1.83 -2.32 3.77
H 0.26 -3.02 4.15
C 0.84 -3.19 2.05
C 1.34 0.30 -3.22
H -1.73 1.59 -2.91
C 0.10 0.91 -3.89
H 0.90 0.51 0.86
C 0.82 -2.46 3.40
H -0.63 3.41 3.71

**COC(=O)[C@](N/C=N/O)(c1nnccc1F)P(C)C, C10H14FN4O3P**

Rotational constants (GHz): 0.427, 0.342, 0.287

33
COC(=O)[C@](N/C=N/O)(c1nnccc1F)P(C)C
H 2.82 -3.65 -1.48
H -2.53 -0.89 1.36
C -1.67 -1.12 1.99
H 2.56 -1.74 -3.11
O -1.80 -0.53 -1.02
H -2.91 0.12 -2.65
C 2.25 -2.77 -1.22
H -2.37 1.66 1.58
C -3.05 -0.44 -1.73
N 0.69 1.74 0.03
C 2.11 -1.72 -2.13
H -2.02 -1.21 3.03
H -3.34 -1.46 -1.93
H 2.38 2.95 0.12
N 0.98 -1.74 0.38
H -1.84 1.60 3.27
C -1.27 0.64 -0.67
C 0.82 -0.68 -0.41
N 2.78 1.01 0.71
C 2.02 1.94 0.29
H -1.23 -2.06 1.69
O -1.76 1.71 -0.94
C 1.36 -0.66 -1.70
O 4.09 1.54 0.90
H 4.55 0.80 1.30
C 0.00 0.47 0.13
H -3.79 0.07 -1.12
H -0.94 2.57 2.10
C -1.50 1.64 2.23
F 1.13 0.38 -2.50
P -0.39 0.19 1.99
H 0.19 2.46 -0.46
N 1.69 -2.79 -0.02

**COC(=O)[C@H](NN)Sc1cc(N)c(Br)c(N)c1Cl, C9H12BrClN4O2S**

Rotational constants (GHz): 0.465, 0.191, 0.159

30
COC(=O)[C@H](NN)Sc1cc(N)c(Br)c(N)c1Cl
N -0.58 -2.97 0.46
O -0.50 -0.68 1.74
C 0.96 -0.15 -1.38
H -0.76 1.34 2.12
C -1.62 -2.04 0.18
O -2.70 -0.34 1.49
H 0.07 4.33 -0.18
N -0.62 -4.04 -0.48
H -1.48 3.70 -0.27
H 3.51 -0.10 -1.78
S -1.59 -1.25 -1.51
H 3.79 1.50 -1.31
C 1.35 2.11 -0.70
H -0.15 -3.77 -1.34
C -0.41 0.04 -1.23
H -1.15 0.26 3.47
N -0.52 3.53 -0.05
C -1.70 -0.94 1.21
C -0.89 1.28 -0.83
C -0.47 0.43 2.64
H -0.12 -4.82 -0.08
H -1.96 1.41 -0.70
H 0.56 0.50 2.99
C -0.02 2.33 -0.54
H 0.32 -2.50 0.47
Br 2.55 3.52 -0.33
N 3.23 0.68 -1.21
H -2.57 -2.57 0.17
Cl 1.61 -1.67 -1.90
C 1.87 0.88 -1.12

**COC(=O)[C@H](NNCO)Sc1ccnc2nnccc12, C11H13N5O3S**

Rotational constants (GHz): 0.529, 0.245, 0.212

33
COC(=O)[C@H](NNCO)Sc1ccnc2nnccc12
C 0.11 0.65 1.82
H -2.23 0.15 -2.99
H -3.35 0.07 3.34
C -1.23 0.27 -2.59
N -0.26 -0.32 -3.25
H 2.95 1.18 -0.33
H -1.91 1.48 -0.93
N 3.20 -0.75 -3.09
O -4.01 0.09 1.37
O 0.52 -1.39 0.71
N 1.96 -0.82 -3.47
C -1.05 1.03 -1.41
C 1.29 0.58 -1.59
H -1.50 -0.18 0.93
C 2.64 0.64 -1.21
H 4.60 -0.04 -1.77
H -4.06 1.60 2.72
C -3.42 0.75 2.48
C 1.00 -0.17 -2.75
C 1.07 -0.49 1.53
S 0.48 2.05 0.63
O 2.20 -0.54 1.95
H -3.83 -0.85 1.45
H -2.15 1.97 1.48
H 0.82 -3.08 -0.35
N -1.24 0.21 1.83
N -2.11 1.26 2.22
H 2.28 -2.07 -0.17
C 3.54 -0.03 -1.99
H 0.36 1.09 2.78
C 0.21 1.18 -0.89
H 1.70 -3.03 1.21
C 1.40 -2.47 0.33